## Calculated conformers (isolated molecules, atoms numbered as in the SMILES, hydrogens last, ±0.1 kcal/mol)

### C=C(/C=C/[C@H]1C[C@@H]([C@H](O)[C@H](O)CC)CCCC[C@H]1C(C)=O)C(N)=O

conformer	shape	relative energy (kcal/mol)
1	C1-C2-C3-C4 179°; C3-C4-C5-C6 126°; C6-C7-C8-O9 62°; C7-C8-O9-H34 -54°; C7-C8-C10-O11 -58°	0.00
2	C1-C2-C3-C4 -176°; C3-C4-C5-C6 23°; C6-C7-C8-O9 -57°; C7-C8-O9-H34 -174°; C7-C8-C10-O11 178°; hydrogen bond O9-H···O11 2.16 Å	0.97
3	C1-C2-C3-C4 -173°; C3-C4-C5-C6 -1°; C6-C7-C8-O9 -56°; C7-C8-O9-H34 -50°; C7-C8-C10-O11 -179°; hydrogen bond O11-H···O9 2.18 Å	1.07
4	C1-C2-C3-C4 -178°; C3-C4-C5-C6 126°; C6-C7-C8-O9 -56°; C7-C8-O9-H34 -48°; C7-C8-C10-O11 -179°; hydrogen bond O11-H···O9 2.16 Å	1.24
5	C1-C2-C3-C4 178°; C3-C4-C5-C6 122°; C6-C7-C8-O9 -52°; C7-C8-O9-H34 -55°; C7-C8-C10-O11 172°; hydrogen bond O11-H···O9 2.04 Å	3.51

### [N-]=[N+]=NC(=O)COC(F)(F)F

conformer	shape	relative energy (kcal/mol)
1	N2-N3-C4-O5 0°; N3-C4-C6-O7 -178°; C4-C6-O7-C8 95°; C6-O7-C8-F9 67°	0.00
2	N2-N3-C4-O5 0°; N3-C4-C6-O7 -179°; C4-C6-O7-C8 -180°; C6-O7-C8-F9 -60°	0.22
3	N2-N3-C4-O5 -2°; N3-C4-C6-O7 -19°; C4-C6-O7-C8 -89°; C6-O7-C8-F9 -68°	0.22
4	N2-N3-C4-O5 1°; N3-C4-C6-O7 18°; C4-C6-O7-C8 -166°; C6-O7-C8-F9 -178°	0.73

### CC(=O)N[C@H](C)Br

conformer	shape	relative energy (kcal/mol)
1	C1-C2-N4-C5 -173°; C2-N4-C5-C6 -155°	0.00
2	C1-C2-N4-C5 15°; C2-N4-C5-C6 -164°	0.95
3	C1-C2-N4-C5 -15°; C2-N4-C5-C6 61°	4.62